# Vibrations (computed, gas phase, harmonic)

## Cc1cc[nH]c1NC(=O)N[C@@H]1C[C@@]2(C(C)(C)C)CCCCS[C@@H]12, C18H29N3OS

Frequencies (harmonic, cm-1): 16, 29, 49, 62, 75, 82, 92, 103, 127, 143, 159, 193, 217, 224, 235, 243, 252, 257, 261, 294, 304, 309, 324, 334, 358, 374, 379, 398, 405, 416, 441, 452, 467, 485, 527, 539, 570, 584, 614, 633, 655, 662, 673, 683, 717, 741, 770, 783, 811, 836, 845, 851, 860, 876, 906, 928, 945, 949, 953, 959, 962, 984, 995, 1009, 1027, 1030, 1045, 1051, 1064, 1068, 1080, 1098, 1104, 1125, 1139, 1165, 1184, 1196, 1211, 1234, 1241, 1257, 1260, 1265, 1271, 1272, 1277, 1296, 1305, 1314, 1328, 1346, 1363, 1388, 1390, 1398, 1401, 1405, 1410, 1421, 1426, 1435, 1444, 1469, 1475, 1482, 1487, 1488, 1494, 1497, 1499, 1501, 1503, 1507, 1513, 1522, 1526, 1549, 1562, 1675, 1737, 3018, 3021, 3025, 3032, 3033, 3036, 3040, 3041, 3063, 3067, 3073, 3076, 3079, 3087, 3091, 3096, 3096, 3103, 3107, 3113, 3115, 3119, 3122, 3138, 3242, 3279, 3502, 3616, 3619
Zero-point energy: 12.377 eV
Entropy at 298.15 K (vibrations below 60 cm^-1 counted as 60): 665.6 J/(mol K)
Rotational constants (GHz): 0.450, 0.145, 0.126

## Cc1cc[nH]c1NC(=O)N[C@@H]1C[C@]2(C(C)(C)C)CCCCS[C@@H]12, C18H29N3OS

Frequencies (harmonic, cm-1): 20, 24, 50, 68, 78, 86, 94, 126, 136, 150, 177, 186, 200, 222, 236, 243, 256, 268, 279, 289, 301, 306, 331, 343, 359, 367, 399, 403, 404, 437, 440, 460, 474, 497, 526, 560, 569, 582, 614, 641, 654, 662, 663, 682, 709, 716, 770, 780, 788, 814, 844, 856, 863, 884, 924, 929, 939, 948, 951, 962, 969, 982, 990, 1002, 1016, 1036, 1043, 1052, 1060, 1078, 1081, 1098, 1104, 1116, 1144, 1152, 1187, 1205, 1216, 1234, 1244, 1251, 1256, 1261, 1263, 1272, 1287, 1291, 1301, 1315, 1335, 1341, 1364, 1376, 1385, 1392, 1399, 1403, 1405, 1420, 1426, 1431, 1444, 1468, 1480, 1483, 1486, 1493, 1495, 1500, 1501, 1502, 1504, 1508, 1518, 1523, 1534, 1550, 1563, 1674, 1737, 3023, 3024, 3032, 3032, 3036, 3037, 3041, 3042, 3057, 3063, 3072, 3080, 3093, 3097, 3098, 3104, 3105, 3108, 3112, 3112, 3117, 3119, 3132, 3141, 3242, 3278, 3522, 3616, 3622
Zero-point energy: 12.389 eV
Entropy at 298.15 K (vibrations below 60 cm^-1 counted as 60): 659.9 J/(mol K)
Rotational constants (GHz): 0.434, 0.140, 0.131

## Cc1cc[nH]c1NC(=O)N[C@@H]1C[C@]2(C(C)(C)C)CCCCS[C@H]12, C18H29N3OS

Frequencies (harmonic, cm-1): 17, 22, 40, 54, 58, 75, 85, 92, 129, 145, 158, 177, 199, 216, 231, 236, 247, 257, 269, 288, 296, 313, 322, 341, 350, 357, 368, 381, 392, 424, 428, 446, 468, 502, 512, 523, 526, 575, 604, 642, 653, 667, 675, 710, 715, 732, 757, 768, 820, 828, 843, 844, 849, 874, 888, 927, 937, 946, 949, 956, 960, 981, 984, 1011, 1024, 1047, 1049, 1058, 1060, 1080, 1083, 1096, 1105, 1118, 1134, 1160, 1187, 1201, 1214, 1224, 1228, 1233, 1254, 1258, 1270, 1274, 1275, 1284, 1293, 1296, 1326, 1340, 1344, 1391, 1393, 1402, 1405, 1408, 1413, 1420, 1426, 1434, 1466, 1472, 1474, 1484, 1487, 1490, 1495, 1496, 1502, 1507, 1508, 1514, 1519, 1526, 1528, 1553, 1559, 1680, 1731, 3021, 3021, 3030, 3035, 3037, 3038, 3041, 3047, 3064, 3069, 3077, 3078, 3086, 3096, 3098, 3101, 3104, 3105, 3106, 3110, 3118, 3120, 3128, 3141, 3244, 3281, 3548, 3625, 3654
Zero-point energy: 12.365 eV
Entropy at 298.15 K (vibrations below 60 cm^-1 counted as 60): 675.6 J/(mol K)
Rotational constants (GHz): 0.454, 0.116, 0.102

## Cc1cc[nH]c1S(=O)(=O)c1ccoc1NO, C9H10N2O4S

Frequencies (harmonic, cm-1): 24, 36, 50, 65, 91, 145, 161, 168, 198, 249, 274, 286, 297, 327, 345, 379, 407, 464, 543, 550, 576, 607, 632, 658, 667, 672, 703, 728, 758, 769, 861, 868, 895, 917, 923, 993, 1022, 1052, 1062, 1067, 1090, 1106, 1152, 1169, 1191, 1248, 1255, 1306, 1326, 1356, 1394, 1417, 1422, 1438, 1475, 1493, 1495, 1501, 1518, 1574, 1593, 1636, 3041, 3107, 3133, 3247, 3270, 3275, 3302, 3506, 3656, 3827
Zero-point energy: 5.270 eV
Entropy at 298.15 K (vibrations below 60 cm^-1 counted as 60): 517.3 J/(mol K)
Rotational constants (GHz): 0.836, 0.357, 0.344

## Cc1cc[nH]c1SP(C)C, C7H12NPS

Frequencies (harmonic, cm-1): 48, 84, 92, 123, 185, 213, 229, 239, 253, 261, 284, 325, 384, 452, 485, 509, 642, 660, 666, 693, 720, 736, 836, 859, 871, 906, 913, 976, 986, 1056, 1066, 1096, 1159, 1221, 1295, 1309, 1323, 1414, 1418, 1457, 1463, 1468, 1471, 1482, 1497, 1501, 1505, 1597, 3024, 3025, 3035, 3098, 3111, 3113, 3125, 3130, 3135, 3242, 3270, 3680
Zero-point energy: 4.861 eV
Entropy at 298.15 K (vibrations below 60 cm^-1 counted as 60): 449.7 J/(mol K)
Rotational constants (GHz): 1.512, 0.754, 0.665

## Cc1ccc(B(O)O)c(N(C)c2ncon2)c1, C10H12BN3O3

Frequencies (harmonic, cm-1): 17, 39, 58, 80, 84, 98, 111, 165, 178, 208, 239, 244, 304, 325, 344, 355, 395, 442, 484, 499, 507, 568, 574, 600, 612, 653, 667, 688, 758, 764, 798, 834, 891, 908, 916, 944, 972, 976, 1001, 1006, 1032, 1039, 1063, 1094, 1146, 1155, 1160, 1176, 1204, 1226, 1290, 1307, 1313, 1330, 1382, 1402, 1416, 1418, 1446, 1466, 1497, 1499, 1500, 1523, 1539, 1580, 1604, 1640, 1662, 3024, 3039, 3106, 3120, 3130, 3160, 3172, 3183, 3185, 3270, 3850, 3889
Zero-point energy: 6.109 eV
Entropy at 298.15 K (vibrations below 60 cm^-1 counted as 60): 533.8 J/(mol K)
Rotational constants (GHz): 0.760, 0.373, 0.290